**Computed reaction thermochemistry (isolated molecules, 298.15 K, machine-learned potential, ±0.7 kcal/mol)**

reaction: type; heat of reaction (kcal/mol)
CC(CCC(N)=O)C(=O)N=[N+]=[N-] + hydrogen ([H][H]) = CC(CCC(N)=O)C(N)=O + nitrogen (N#N): reduction of the azide with hydrogen; -84.7
CC(CCC(N)=O)C(=O)N=[N+]=[N-] = CC(CCC(N)=O)N=C=O + nitrogen (N#N): rearrangement of the acyl azide to the isocyanate; -55.6
CC(CCC(N)=O)C(=O)N=[N+]=[N-] + acetylene (C#C) = CC(CCC(N)=O)C(=O)n1ccnn1: addition of acetylene to the azide; -60.5
CC(CCC(N)=O)C(=O)N=[N+]=[N-] + chlorine (ClCl) = CC(C(=O)N=[N+]=[N-])C(Cl)CC(N)=O + hydrogen chloride (Cl): chlorination of a saturated carbon; -28.4
CC(CCC(N)=O)C(=O)N=[N+]=[N-] + methane (C) = acetamide (CC(N)=O) + CCC(C)C(=O)N=[N+]=[N-]: exchange of groups with methane; 4.4
CC(CCC(N)=O)C(=O)N=[N+]=[N-] + water (O) = CC(CCC(=O)O)C(=O)N=[N+]=[N-] + ammonia (N): hydrolysis of the C(=O)-N bond; 1.4
CC(CCC(N)=O)C(=O)N=[N+]=[N-] + chlorine (ClCl) = CC(CC(Cl)C(N)=O)C(=O)N=[N+]=[N-] + hydrogen chloride (Cl): chlorination of a saturated carbon; -28.2
CC(CCC(N)=O)C(C)(C)C + chlorine (ClCl) = CC(C)(C)C(C)(Cl)CCC(N)=O + hydrogen chloride (Cl): chlorination of a saturated carbon; -32.6
CC(CCC(N)=O)C(C)(C)C + chlorine (ClCl) = CC(C)(C)C(CCl)CCC(N)=O + hydrogen chloride (Cl): chlorination of a saturated carbon; -28.1
CC(CCC(N)=O)C(C)(C)C + methane (C) = CC(C)C(C)(C)C + CCC(N)=O: exchange of groups with methane; 2.7
CC(CCC(N)=O)C(C)(C)C + methane (C) = acetamide (CC(N)=O) + CCC(C)C(C)(C)C: exchange of groups with methane; 3.9
CC(CCC(N)=O)C(C)(C)C + water (O) = CC(CCC(=O)O)C(C)(C)C + ammonia (N): hydrolysis of the C(=O)-N bond; 0.5
CC(CCC(N)=O)C(F)(F)F + water (O) = CC(CCC(=O)O)C(F)(F)F + ammonia (N): hydrolysis of the C(=O)-N bond; 1.2
CC(CCC(N)=O)C(F)(F)F + chlorine (ClCl) = NC(=O)CCC(CCl)C(F)(F)F + hydrogen chloride (Cl): chlorination of a saturated carbon; -26.0
CC(CCC(N)=O)C(F)(F)F + methane (C) = CCCC(C)C(F)(F)F + formamide (NC=O): exchange of groups with methane; 9.2
CC(CCC(N)=O)C(F)(F)F + methane (C) = acetamide (CC(N)=O) + CCC(C)C(F)(F)F: exchange of groups with methane; 3.4
CC(CCC(N)=O)C(F)(F)F + chlorine (ClCl) = CC(CC(Cl)C(N)=O)C(F)(F)F + hydrogen chloride (Cl): chlorination of a saturated carbon; -28.7
CC(CCC(N)=O)OS(C)(=O)=O + methane (C) = CC(C)OS(C)(=O)=O + CCC(N)=O: exchange of groups with methane; 7.0
CC(CCC(N)=O)OS(C)(=O)=O + chlorine (ClCl) = CC(OS(C)(=O)=O)C(Cl)CC(N)=O + hydrogen chloride (Cl): chlorination of a saturated carbon; -26.1
CC(CCC(N)=O)OS(C)(=O)=O + chlorine (ClCl) = CC(CC(Cl)C(N)=O)OS(C)(=O)=O + hydrogen chloride (Cl): chlorination of a saturated carbon; -25.5
CC(CCC(N)=O)OS(C)(=O)=O + methane (C) = CCCC(C)OS(C)(=O)=O + formamide (NC=O): exchange of groups with methane; 12.5
CC(CCC(N)=O)OS(C)(=O)=O + water (O) = CC(O)CCC(N)=O + CS(=O)(=O)O: hydrolysis of the sulfonate or sulfate; 7.0
CC(CCC(N)=O)OS(C)(=O)=O + water (O) = CC(CCC(=O)O)OS(C)(=O)=O + ammonia (N): hydrolysis of the C(=O)-N bond; 3.1
CC(CCC(N)=O)OS(C)(=O)=O + ammonia (N) = CC(N)CCC(N)=O + CS(=O)(=O)O: exchange of methylsulfonyloxy for amino; 6.1
CC(CCC(N)=O)S(C)(=O)=O + chlorine (ClCl) = CC(Cl)(CCC(N)=O)S(C)(=O)=O + hydrogen chloride (Cl): chlorination of a saturated carbon; -27.4
CC(CCC(N)=O)S(C)(=O)=O + chlorine (ClCl) = CC(C(Cl)CC(N)=O)S(C)(=O)=O + hydrogen chloride (Cl): chlorination of a saturated carbon; -26.8
CC(CCC(N)=O)S(C)(=O)=O + water (O) = CC(CCC(=O)O)S(C)(=O)=O + ammonia (N): hydrolysis of the C(=O)-N bond; 2.4
CC(CCC(N)=O)S(C)(=O)=O + methane (C) = CCCC(C)S(C)(=O)=O + formamide (NC=O): exchange of groups with methane; 11.6
CC(CCC1CC1)C(=O)O + methane (C) = CC(C)C(=O)O + ethylcyclopropane (CCC1CC1): exchange of groups with methane; 3.1
CC(CCC1CC1)C(=O)O = CCCCC1CC1 + carbon dioxide (O=C=O): loss of carbon dioxide; -5.2
CC(CCC1CC1)C(=O)O + methane (C) = propionic acid (CCC(=O)O) + CCCC1CC1: exchange of groups with methane; 3.7
CC(CCC1CC1)C(=O)O + hydrogen ([H][H]) = CC(C)CCC(C)C(=O)O: opening of the three-membered ring with hydrogen; -37.2
CC(CCC1CC1)C(=O)O + methanol (CO) = COC(=O)C(C)CCC1CC1 + water (O): esterification with methanol; -5.0
CC(CCC1CC1)C(=O)O + chlorine (ClCl) = CC(CCC1CC1Cl)C(=O)O + hydrogen chloride (Cl): chlorination of a saturated carbon; -28.6
CC(CCC1CC1)C(=O)O + methylamine (CN) = CNC(=O)C(C)CCC1CC1 + water (O): condensation of the acid with methylamine; -6.6
CC(CCC1CC1)C(=O)O + hydrogen ([H][H]) = CCCCCC(C)C(=O)O: opening of the three-membered ring with hydrogen; -35.3